Enthalpies of isomers (computed, isolated molecules, 298.15 K):

**C11H14BN3O5 (±0.3 kcal/mol)**

isomer: ΔH relative to the lowest isomer listed (kcal/mol)
- O=C[C@@]1(CO)CNC[C@@H]2Oc3cnc(B(O)O)nc3[C@@H]21: 0.0
- O=C[C@@]1(CO)CNC[C@H]2Oc3cnc(B(O)O)nc3[C@H]21: 4.5
- O=C[C@@]1(CO)CNC[C@@H]2Oc3cnc(B(O)O)nc3[C@H]21: 6.5
- O=C[C@@]1(CO)CNC[C@H]2Oc3cnc(B(O)O)nc3[C@@H]21: 6.5

**C4H5Cl2NO2 (±0.19 kcal/mol)**

- O=C(CCl)O/N=C/CCl: 0.0
- O=C(CCl)O/N=C\CCl: 0.1

**C11H14N6O5S (±1 kcal/mol)**

- CNS(=O)(=O)c1cc(Oc2[nH]cnc2NN)cc(C(=O)OC)n1: 0.0
- CCOc1cc(/C=N\OCOC)n(C(N)=O)c1Oc1nnsn1: 44.6
- C=C[C@@H](O[C@H](SC(=O)O)N(c1cnon1)c1nnon1)C(C)C: 87.2

**C3H5FN2O2 (±0.18 kcal/mol)**

- O=[N+]([O-])C/N=C/CF: 0.0
- O=[N+]([O-])C/N=C\CF: 2.7

**C16H14N6 (±0.9 kcal/mol)**

- C[C@@H](c1ccc2c(ccc3ccncc32)n1)n1cc(N)nn1: 0.0
- c1cnc2c(c1)C[C@@H](/N=N/c1cnnc3ccccc13)NC2: 45.5
- C#Cc1ccc(CN)c(N(C)c2ccnc3nncnc23)c1: 65.5

**C8H12N2O2S (±0.6 kcal/mol)**

- CS(=O)(=O)c1cc(C2CCC2)n[nH]1: 0.0
- CS(=O)(=O)c1cc(C2CCC2)[nH]n1: 0.4